Geometry, computed (gas phase, Å, at the energy minimum):

CN(C)[C@@H](C=O)/C=C\c1ccc(C#N)cc1, C13H14N2O:

Rotational constants (GHz): 1.002, 0.253, 0.241

30
CN(C)[C@@H](C=O)/C=C\c1ccc(C#N)cc1 C13H14N2O
C 0.3138 1.7646 3.1495
N -0.8142 1.3640 2.3200
C -1.1819 2.4645 1.4406
C -0.4726 0.1700 1.5561
C -0.1909 -0.9618 2.5324
O 0.6905 -1.7732 2.3932
C -1.6427 -0.2715 0.7245
C -1.6219 -0.7411 -0.5304
C -0.4595 -0.9369 -1.4090
C 0.7741 -1.4127 -0.9505
C 1.8393 -1.5662 -1.8269
C 1.6840 -1.2529 -3.1771
C 2.7868 -1.4042 -4.0813
N 3.6765 -1.5213 -4.8136
C 0.4505 -0.8027 -3.6533
C -0.6084 -0.6585 -2.7736
H 0.0355 2.6373 3.7362
H 0.5841 0.9656 3.8389
H 1.2010 2.0148 2.5495
H -2.0479 2.1973 0.8404
H -1.4352 3.3316 2.0472
H -0.3620 2.7420 0.7617
H 0.4201 0.3168 0.9322
H -0.8917 -1.0074 3.3846
H -2.6019 -0.1786 1.2213
H -2.5807 -0.9641 -0.9850
H 0.9000 -1.6913 0.0860
H 2.7888 -1.9368 -1.4693
H 0.3317 -0.5738 -4.7021
H -1.5651 -0.3136 -3.1423

CO[C@@H]1CCN(NC(C)=O)C(=O)C1, C8H14N2O3:

Rotational constants (GHz): 1.700, 0.466, 0.419

27
CO[C@@H]1CCN(NC(C)=O)C(=O)C1 C8H14N2O3
C 3.3454 0.1337 1.5791
O 2.2958 0.7120 0.8337
C 2.1127 0.1227 -0.4422
C 1.2075 1.0518 -1.2254
C -0.1184 1.2213 -0.5119
N -0.6895 -0.0811 -0.1784
N -1.9666 -0.0344 0.3738
C -3.0298 0.1007 -0.4973
C -4.3691 -0.1887 0.1282
O -2.8914 0.4667 -1.6441
C 0.0266 -1.1930 0.1494
O -0.4835 -2.1166 0.7687
C 1.4539 -1.2455 -0.3420
H 4.2834 0.1605 1.0169
H 3.4539 0.7254 2.4829
H 3.1302 -0.8996 1.8600
H 3.0852 0.0256 -0.9383
H 1.6765 2.0285 -1.3320
H 1.0450 0.6382 -2.2215
H 0.0117 1.7947 0.4070
H -0.8351 1.7272 -1.1535
H -2.0586 -0.7189 1.1142
H -5.0716 0.5835 -0.1709
H -4.7258 -1.1412 -0.2603
H -4.3207 -0.2427 1.2129
H 1.4394 -1.7120 -1.3293
H 1.9927 -1.9186 0.3202